## Deprotonation enthalpies (computed, isolated molecules, 298.15 K, ±2 kJ/mol)

### NCC(O)C(=O)Cc1ccc(C(F)(F)F)cc1

| ion formed | atom | deprotonation enthalpy (kJ/mol) |
| --- | --- | --- |
| NCC(O)C(=O)[CH-]c1ccc(C(F)(F)F)cc1 | C | 1380 |
| NC[C-](O)C(=O)Cc1ccc(C(F)(F)F)cc1 | C | 1462 |
| NCC([O-])C(=O)Cc1ccc(C(F)(F)F)cc1 | O | 1471 |

### O=C1NCC1Cl

| ion formed | atom | deprotonation enthalpy (kJ/mol) |
| --- | --- | --- |
| O=C1[N-]CC1Cl | N | 1457 |
| O=C1NC[C-]1Cl | C | 1527 |